Relaxed molecules, calculated positions (Å). Atoms in the order of the SMILES, hydrogens last

[SiH3]COCc1ccccc1

22
[SiH3]COCc1ccccc1
Si -0.990 -0.306 3.459
C -0.481 0.600 1.894
O -1.555 0.527 0.968
C -1.236 1.115 -0.281
C -0.177 0.352 -1.034
C 0.938 0.996 -1.560
C 1.904 0.281 -2.263
C 1.764 -1.090 -2.434
C 0.654 -1.744 -1.902
C -0.311 -1.026 -1.209
H -1.232 -1.728 3.156
H 0.116 -0.196 4.433
H -2.208 0.292 4.033
H 0.425 0.141 1.480
H -0.235 1.648 2.111
H -2.170 1.123 -0.842
H -0.913 2.152 -0.136
H 1.053 2.063 -1.416
H 2.766 0.792 -2.668
H 2.515 -1.649 -2.973
H 0.544 -2.812 -2.029
H -1.170 -1.531 -0.787

CSC[C@H](OC(C)=O)C(=O)O

21
CSC[C@H](OC(C)=O)C(=O)O
C 1.003 -2.507 1.023
S 2.134 -1.777 -0.173
C 0.979 -0.974 -1.298
C 0.555 0.424 -0.875
O -0.186 0.312 0.335
C -0.490 1.496 0.915
C -1.271 1.292 2.174
O -0.166 2.554 0.443
C -0.252 1.054 -1.996
O 0.255 1.504 -2.986
O -1.579 0.985 -1.801
H 0.274 -3.138 0.517
H 0.494 -1.747 1.606
H 1.610 -3.128 1.678
H 0.103 -1.610 -1.434
H 1.491 -0.891 -2.256
H 1.427 1.056 -0.722
H -1.431 2.249 2.656
H -2.228 0.833 1.931
H -0.736 0.618 2.839
H -1.985 1.396 -2.575

CC(C)[C@H]1CC[C@@H]1CO

25
CC(C)[C@H]1CC[C@@H]1CO
C 1.312 0.485 -1.826
C -0.152 0.500 -1.407
C -0.842 1.774 -1.878
C -0.296 0.349 0.095
C -1.708 0.121 0.680
C -1.089 -0.866 1.693
C 0.152 -0.968 0.775
C 1.501 -1.016 1.448
O 1.692 -2.215 2.187
H 1.854 1.305 -1.349
H 1.798 -0.449 -1.545
H 1.413 0.603 -2.905
H -0.654 -0.357 -1.870
H -0.367 2.650 -1.431
H -1.895 1.783 -1.595
H -0.782 1.878 -2.961
H 0.185 1.199 0.595
H -2.247 0.980 1.073
H -2.341 -0.397 -0.041
H -1.642 -1.778 1.913
H -0.838 -0.364 2.629
H 0.049 -1.807 0.082
H 1.612 -0.141 2.100
H 2.309 -0.989 0.718
H 0.976 -2.282 2.822